Computed geometry (isolated molecules, Å, at the energy minimum):

16
C5H9NS
H -0.91 -0.82 -0.07
H 2.77 -1.97 -0.27
H 0.37 1.85 -0.84
C 0.38 0.88 -0.34
C -2.11 0.96 -0.01
S 1.83 0.06 -1.02
N 1.71 -0.91 2.53
H -2.00 1.13 1.06
H -3.05 0.43 -0.17
H -1.07 -0.03 -1.63
H -2.18 1.93 -0.50
H 1.01 -2.11 -0.29
C 1.80 -1.17 1.40
C 1.84 -1.46 -0.03
C -0.94 0.16 -0.56
H 0.55 1.07 0.73

Structure: CCCSCC#N

16
C4H9NOS
C 0.49 0.39 -0.49
N -1.29 -0.92 -1.50
C 1.78 -0.28 1.62
H -1.51 -1.38 -0.63
H 1.22 -0.15 -1.10
H 2.13 0.75 1.76
S -2.05 1.54 -0.41
H -2.15 0.83 0.72
O -0.52 -0.81 1.32
C 0.47 -0.28 0.87
H 2.54 -0.80 1.04
H 1.65 -0.76 2.58
H -0.67 0.93 -2.18
C -0.83 0.42 -1.22
H -2.13 -0.89 -2.05
H 0.88 1.40 -0.35

Structure: CC(=O)C[C@@H](N)S

14
C6H5NO2
C -0.82 0.26 -1.00
C 1.12 1.11 0.19
N -1.15 -3.12 0.59
O -1.94 0.40 -0.60
C 0.38 -0.10 -0.13
O -0.45 0.42 -2.28
H 0.75 -0.94 1.82
H 2.25 3.00 0.73
C -0.70 -2.09 0.86
H -1.25 0.68 -2.77
H -0.83 -0.16 1.66
C 1.72 2.12 0.48
C -0.10 -0.79 1.15
H 1.02 -0.77 -0.70

Structure: C#C[C@@H](CC#N)C(=O)O

22
C10H9ClO2
H -1.55 -2.04 -1.68
H 2.79 -0.27 -0.80
H 4.14 1.77 -0.28
Cl 0.27 4.36 1.03
C 2.32 0.64 -0.45
H -0.96 -3.04 0.59
C 0.29 1.80 0.17
C -1.92 -2.59 0.36
C 0.18 -0.59 -0.62
C -1.93 -1.60 -0.76
H -2.99 -3.67 1.82
C -3.02 -2.93 1.03
C 0.94 0.65 -0.29
H -3.97 -2.49 0.79
C 1.05 2.93 0.46
H -0.78 1.82 0.30
H -2.93 -1.21 -0.92
H 3.00 3.82 0.53
O -1.14 -0.44 -0.44
C 3.06 1.77 -0.16
O 0.70 -1.60 -1.00
C 2.43 2.93 0.30

Structure: C=CCOC(=O)c1cccc(Cl)c1

31
C13H13NO3S
H 2.45 0.17 3.38
C -0.49 -1.63 0.59
H -0.11 2.18 -0.08
H 2.37 1.93 -0.01
H -1.96 0.99 2.14
C 0.73 -1.62 1.25
C 1.79 1.38 -0.74
H -0.30 -0.56 -3.36
H -3.43 0.11 0.53
C 0.41 1.53 -0.77
O -2.47 1.96 -0.81
H 1.49 -2.35 0.99
O -2.47 1.05 -3.13
H 2.17 -0.83 -3.28
C -2.77 -0.66 0.15
H 3.49 0.41 -1.61
C 0.30 -0.03 -2.63
N 2.19 -0.70 2.95
C -0.00 0.25 2.58
C -1.48 -0.69 0.90
H 2.96 -1.11 2.44
C 1.68 -0.18 -2.58
S -2.07 0.97 -1.77
O -2.58 -0.44 -1.28
H -3.27 -1.63 0.17
C -1.22 0.24 1.90
C 0.99 -0.68 2.25
H -0.67 -2.36 -0.19
H 0.18 0.98 3.36
C -0.32 0.82 -1.71
C 2.42 0.52 -1.64

Structure: Nc1ccc(COS(=O)(=O)c2ccccc2)cc1

46
C15H26N4S
H 1.26 -1.01 -0.53
H -1.17 0.73 2.28
H -0.58 -1.03 3.88
H -0.45 -0.98 -2.26
H -4.84 -1.09 -0.69
H 2.78 2.92 0.84
C -0.70 -1.34 -1.27
H -0.13 2.52 -1.40
H 3.81 2.87 -1.22
H -0.57 -2.43 -1.29
H 1.11 -2.25 2.76
H 2.06 0.61 0.86
S 0.82 2.07 2.29
N -4.90 -3.05 -0.12
C 0.23 -0.45 3.43
N -2.11 -1.04 -1.00
C 0.15 0.79 -0.15
C 1.09 1.17 -2.56
C -2.75 -3.38 -0.25
H 2.95 1.96 -3.29
H 3.43 1.18 -0.98
H 1.83 -0.85 2.03
H -1.85 -3.95 -0.17
H 1.49 0.16 -2.43
C 1.33 1.39 0.67
H -0.78 1.03 0.38
N -3.97 -3.93 0.05
C 0.25 -0.75 -0.21
C -2.95 -2.08 -0.64
C 2.24 2.17 -2.48
H -0.77 1.41 3.84
C 0.87 -1.28 2.32
H 0.02 -2.57 0.85
H 1.85 3.17 -2.67
C -0.35 0.88 2.98
C 2.98 2.17 -1.15
C 2.12 2.55 0.05
N -4.29 -1.91 -0.54
C -0.03 -1.51 1.10
H 0.97 -0.26 4.22
H 1.45 3.38 -0.20
H -2.52 -0.41 -1.66
C -0.01 1.44 -1.53
H -1.08 -1.33 1.38
H 0.67 1.21 -3.56
H -0.97 1.11 -1.94

Structure: c1nn[nH]c1NC[C@@H]1CCCCS[C@@H]2CCCCC[C@@H]12